**Conformers, calculated (gas phase, atoms numbered as in the SMILES, hydrogens last, ±0.1 kcal/mol)**

**COCCC(=O)Cl**

conformer: shape, relative energy (kcal/mol)
1: C1-O2-C3-C4 176°; O2-C3-C4-C5 -58°; C3-C4-C5-O6 122°, 0.00
2: C1-O2-C3-C4 -173°; O2-C3-C4-C5 72°; C3-C4-C5-O6 16°, 0.00
3: C1-O2-C3-C4 180°; O2-C3-C4-C5 -180°; C3-C4-C5-O6 0°, 0.05
4: C1-O2-C3-C4 -69°; O2-C3-C4-C5 -50°; C3-C4-C5-O6 113°, 1.08
5: C1-O2-C3-C4 -81°; O2-C3-C4-C5 -178°; C3-C4-C5-O6 -1°, 1.55

**O=C/C(=C/C1CCC1)C1CC1**

1: O1-C2-C3-C4 175°; C3-C4-C5-C6 -120°; C2-C3-C9-C10 -134°, 0.00
2: O1-C2-C3-C4 -176°; C3-C4-C5-C6 -144°; C2-C3-C9-C10 64°, 0.99
3: O1-C2-C3-C4 -1°; C3-C4-C5-C6 -120°; C2-C3-C9-C10 -129°, 2.03
4: O1-C2-C3-C4 2°; C3-C4-C5-C6 -143°; C2-C3-C9-C10 59°, 2.91
5: O1-C2-C3-C4 -1°; C3-C4-C5-C6 152°; C2-C3-C9-C10 -125°, 3.16

**O=C/C(=C\C1CCC1)C1CC1**

1: O1-C2-C3-C4 176°; C3-C4-C5-C6 -126°; C2-C3-C9-C10 -88°, 0.00
2: O1-C2-C3-C4 179°; C3-C4-C5-C6 138°; C2-C3-C9-C10 -139°, 0.06
3: O1-C2-C3-C4 180°; C3-C4-C5-C6 132°; C2-C3-C9-C10 -144°, 1.13
4: O1-C2-C3-C4 16°; C3-C4-C5-C6 -97°; C2-C3-C9-C10 -150°, 1.49
5: O1-C2-C3-C4 -179°; C3-C4-C5-C6 -79°; C2-C3-C9-C10 92°, 2.01

**C=CO[C@@H](C=O)/C=C/Cl**

1: C1-C2-O3-C4 1°; C2-O3-C4-C5 70°; O3-C4-C5-O6 -158°; O3-C4-C7-C8 -3°, 0.00
2: C1-C2-O3-C4 1°; C2-O3-C4-C5 69°; O3-C4-C5-O6 -151°; O3-C4-C7-C8 132°, 0.92
3: C1-C2-O3-C4 8°; C2-O3-C4-C5 158°; O3-C4-C5-O6 -160°; O3-C4-C7-C8 -5°, 0.95
4: C1-C2-O3-C4 2°; C2-O3-C4-C5 164°; O3-C4-C5-O6 -168°; O3-C4-C7-C8 147°, 1.65
5: C1-C2-O3-C4 -161°; C2-O3-C4-C5 72°; O3-C4-C5-O6 -152°; O3-C4-C7-C8 -4°, 2.21